One bond to hydrogen stretched or pressed, computed positions (Å) and forces (eV/Å, ±0.009). Atoms in the order of the SMILES, hydrogens last

molecule	bond	relaxed length (Å)	length (Å)	force on H, away from its neighbour (eV/Å)	energy above the relaxed shape (eV)
CC[C@H]1C(=O)NC(=O)[C@H]1P(C)C	C11–H21	1.08	1.30	-3.97	0.53
CO[C@H]1C(=O)OC[C@H]1S(C)(=O)=O	C3–H16	1.10	1.43	-4.04	0.91
C=C(C)Cc1cccc(C(=O)O)c1	C4–H19	1.09	1.01	3.62	0.14
O=C(C[SiH3])/N=C\[N+](=O)[O-]	Si4–H12	1.47	1.30	4.94	0.38

# CC[C@H]1C(=O)NC(=O)[C@H]1P(C)C

26
positions, forces
C -1.69 0.23 -2.48 -0.04 -0.02 0.00
C -1.89 -0.11 -1.01 0.03 0.00 0.01
C -1.15 0.85 -0.10 -0.01 -0.03 -0.01
C -1.56 0.72 1.36 0.03 0.01 0.00
O -2.65 0.46 1.80 -0.02 0.00 0.01
N -0.44 0.99 2.12 -0.02 0.00 -0.04
C 0.72 1.15 1.38 -0.02 0.00 0.02
O 1.79 1.47 1.85 0.02 0.00 0.00
C 0.39 0.80 -0.05 0.00 0.02 -0.02
P 1.12 -0.87 -0.52 0.01 0.10 -0.13
C 2.91 -0.50 -0.31 0.95 2.17 -2.47
C 0.82 -1.84 1.01 0.05 0.02 0.03
H -2.03 1.24 -2.70 0.00 0.00 0.00
H -0.64 0.15 -2.76 0.02 0.00 -0.01
H -2.25 -0.46 -3.12 0.01 0.01 0.01
H -2.95 -0.06 -0.75 0.00 0.00 0.00
H -1.58 -1.14 -0.82 -0.01 0.01 0.00
H -1.44 1.87 -0.37 0.00 0.01 0.00
H -0.46 1.07 3.12 0.00 0.00 0.03
H 0.87 1.51 -0.72 0.00 -0.02 0.00
H 3.30 0.32 -1.24 -1.17 -2.51 2.84
H 3.45 -1.44 -0.44 0.08 0.08 -0.15
H 3.13 -0.08 0.67 0.08 0.16 -0.11
H 1.28 -2.82 0.87 0.00 -0.01 0.00
H 1.25 -1.38 1.90 -0.01 -0.01 0.00
H -0.25 -1.99 1.16 0.01 0.01 -0.01

# CO[C@H]1C(=O)OC[C@H]1S(C)(=O)=O

22
positions, forces
C -0.25 -2.62 -0.45 -0.01 -0.14 0.11
O -0.86 -1.34 -0.60 0.52 0.27 -0.48
C 0.03 -0.38 -1.05 1.48 -1.30 -2.23
C -0.75 0.83 -1.58 0.11 -0.13 -0.29
O -1.82 0.84 -2.11 0.04 -0.01 0.07
O -0.03 1.96 -1.35 0.00 -0.07 0.05
C 1.20 1.64 -0.67 0.00 0.01 -0.02
C 0.99 0.26 -0.05 0.16 -0.17 -0.33
S 0.39 0.35 1.65 -0.06 -0.08 0.10
C -1.28 0.90 1.54 0.00 0.00 0.02
O 0.41 -0.98 2.16 0.00 0.07 -0.04
O 1.16 1.38 2.29 0.00 -0.02 -0.03
H 0.15 -2.96 -1.41 -0.01 0.07 -0.01
H -1.04 -3.30 -0.13 0.00 0.02 0.01
H 0.53 -2.60 0.30 0.00 0.01 -0.01
H 0.80 -0.87 -2.15 -2.19 1.47 3.06
H 2.01 1.61 -1.41 0.00 -0.02 -0.01
H 1.40 2.41 0.06 -0.01 -0.02 0.00
H 1.93 -0.28 0.07 0.00 0.02 0.02
H -1.86 0.16 1.00 -0.01 0.00 0.00
H -1.62 0.98 2.57 0.00 -0.01 -0.01
H -1.31 1.88 1.07 0.00 0.01 -0.01

# C=C(C)Cc1cccc(C(=O)O)c1

25
positions, forces
C 2.73 1.68 -1.70 -0.02 -0.04 0.00
C 1.63 0.91 -1.68 0.13 0.02 0.04
C 1.63 -0.51 -2.16 0.02 0.04 -0.01
C 0.32 1.43 -1.15 2.33 0.32 2.41
C -0.14 0.68 0.08 0.07 0.02 0.04
C 0.60 0.78 1.26 0.00 -0.02 0.07
C 0.20 0.08 2.40 0.05 0.03 -0.02
C -0.92 -0.73 2.37 -0.04 -0.03 0.01
C -1.66 -0.83 1.19 0.04 0.03 0.00
C -2.87 -1.67 1.09 0.01 0.00 0.01
O -3.56 -1.77 0.11 -0.02 -0.01 -0.03
O -3.14 -2.34 2.23 0.01 0.01 0.02
C -1.26 -0.12 0.05 -0.04 -0.01 -0.01
H 2.70 2.70 -1.35 0.00 0.01 0.00
H 3.67 1.30 -2.08 0.01 0.00 0.00
H 1.33 -1.19 -1.37 -0.01 -0.02 0.02
H 2.62 -0.81 -2.51 -0.01 0.01 0.00
H 0.92 -0.63 -2.98 -0.01 -0.01 -0.01
H -0.38 1.34 -1.87 -2.54 -0.34 -2.56
H 0.42 2.49 -0.92 0.05 0.01 0.05
H 1.48 1.40 1.29 -0.01 -0.01 0.00
H 0.78 0.17 3.31 -0.01 -0.01 0.00
H -1.24 -1.28 3.25 0.01 0.01 -0.01
H -3.95 -2.85 2.05 -0.01 0.00 0.00
H -1.86 -0.22 -0.85 0.01 0.00 0.01

# O=C(C[SiH3])/N=C\[N+](=O)[O-]

15
positions, forces
O 0.23 1.92 0.41 0.00 0.01 0.00
C 0.12 0.74 0.21 -0.01 -0.03 -0.01
C -1.16 -0.02 0.15 0.01 -0.04 -0.04
Si -1.75 -0.51 1.88 0.62 -3.94 -2.61
N 1.29 -0.07 0.20 -0.01 0.01 0.02
C 2.03 -0.26 -0.79 0.00 0.00 -0.02
N 1.73 0.29 -2.15 0.03 -0.01 0.02
O 0.60 0.68 -2.37 -0.03 0.02 -0.01
O 2.66 0.27 -2.94 0.01 -0.01 -0.01
H -1.91 0.62 -0.30 0.00 0.00 0.00
H -1.04 -0.92 -0.45 0.01 0.01 -0.02
H -1.92 0.56 2.59 -0.65 4.07 2.72
H -0.76 -1.39 2.52 0.02 -0.05 -0.02
H -3.03 -1.23 1.73 -0.01 -0.05 -0.03
H 2.95 -0.81 -0.79 0.00 0.00 0.00